# Acidities of Nc1coc(N)n1, computed (isolated molecules, 298.15 K, from a machine-learned potential, ±0.4 kcal/mol)

ion formed: atom, deprotonation enthalpy (kcal/mol)
[NH-]c1nc(N)co1: N, 357.8
[NH-]c1coc(N)n1: N, 372.5